## Geometry, computed (gas phase, Å, at the energy minimum)

### CN(C)CC(=N)P(C)C, C6H15N2P

24
CN(C)CC(=N)P(C)C
C -0.3702 2.5426 -0.5542
N 0.9806 -1.6740 0.0299
C 2.1782 -2.3153 0.5435
H 1.3995 0.3732 0.4046
P -1.0332 1.7886 0.9921
C 1.1116 -1.4393 -1.3996
H -3.3751 1.3725 1.4232
H -1.2931 -1.6927 0.1096
N -1.6808 -0.7553 0.2592
H -3.1146 2.9404 0.6465
C 0.7168 -0.4313 0.7257
H 2.0619 -2.5160 1.6065
H 0.8949 -0.5750 1.7939
C -2.8228 1.8904 0.6424
H 1.2510 -2.3879 -1.9146
H -0.8396 2.1148 -1.4404
H 2.3308 -3.2616 0.0277
H 3.0771 -1.6968 0.4003
H 1.9706 -0.7895 -1.6276
H 0.7083 2.4067 -0.6140
H -3.0678 1.4338 -0.3145
H -0.5688 3.6134 -0.5283
H 0.2095 -0.9672 -1.7841
C -0.7246 0.0256 0.5720

Rotational constants (GHz): 2.692, 0.707, 0.672

### COCCC(=O)/C=C(/O)c1ccc(C)cc1, C13H16O3

32
COCCC(=O)/C=C(/O)c1ccc(C)cc1
C -1.1784 2.5070 0.7139
C 0.1615 1.3329 -1.0968
H -1.9234 -0.7534 3.1434
C 0.7691 0.0935 -3.0765
C -1.5365 1.4261 1.6461
H 1.3869 -1.9978 3.2612
H 2.3841 -2.7725 -2.2805
H -2.9707 0.0350 1.0235
C 0.9151 0.4463 -0.3294
C -0.5376 2.4657 -0.4739
H 3.2483 -1.6126 -3.2824
H -0.4601 1.8516 -3.0841
O -0.1103 -1.1142 2.2317
O -0.4222 3.5875 -1.2375
C -1.5199 -1.0281 2.1647
H -0.9540 4.2842 -0.8420
H 2.1420 -1.3025 -0.3214
C 1.5127 -0.8090 -2.3132
C 0.1069 1.1567 -2.4820
C -1.8844 0.0310 1.1514
H -1.4464 -0.1893 0.1825
H 0.7079 -0.0404 -4.1488
H -1.4695 3.4837 1.0875
C 0.3013 -1.9598 3.2798
H 0.9775 0.5738 0.7415
O -1.6964 1.6972 2.8241
C 1.5735 -0.6156 -0.9346
H -0.0298 -1.5739 4.2480
H 1.7298 -2.2955 -3.8504
H -1.9375 -1.9980 1.8712
H -0.0955 -2.9717 3.1501
C 2.2561 -1.9379 -2.9672

Rotational constants (GHz): 0.628, 0.412, 0.270

### COCCC(=O)/C=C(\O)c1ccc(C)cc1, C13H16O3

32
COCCC(=O)/C=C(\O)c1ccc(C)cc1
O -1.9982 -0.8664 -1.0746
H -0.1312 -3.1244 4.1376
H -1.2027 1.1470 3.1691
O -0.0554 -1.1391 3.5514
C 0.5157 0.5896 -3.9857
C -1.8732 0.2958 3.0609
H -1.3386 -0.2281 -3.2773
C 1.7571 1.1308 -3.6502
H -2.8727 0.5822 3.3877
C -0.9837 0.3195 0.6806
H 1.4775 -2.3964 3.9350
C 2.0761 1.2606 -2.2988
H -0.2027 0.9768 1.0217
H 2.2169 2.0409 -5.5398
C -1.3819 -0.8458 3.9294
C -0.0600 0.3348 -1.6539
H 0.2473 0.4821 -5.0288
O -2.8940 -0.9040 1.2908
C -1.9677 -0.1418 1.6185
C 0.4658 -2.2205 4.2882
C 2.7290 1.5404 -4.7194
H 0.4920 -1.9917 5.3582
H 3.2399 0.6701 -5.1328
C -0.3810 0.1901 -3.0057
H 3.0371 1.6696 -2.0157
H -1.4196 -0.5604 4.9868
H -2.5717 -1.0627 -0.2823
H 1.4653 0.9647 -0.2727
C -1.0323 -0.0753 -0.6287
C 1.1830 0.8694 -1.3112
H 3.4856 2.2155 -4.3248
H -2.0219 -1.7236 3.7867

Rotational constants (GHz): 1.105, 0.216, 0.193